## Computed geometry (gas phase, Å, at the energy minimum)

22
C7H11NO2S
H 1.9786 1.4635 -1.2338
C 1.4744 0.8745 -0.4663
C 0.1187 1.2120 1.9872
C -0.4440 0.5872 -2.0077
O 2.0182 2.8168 1.1958
H 0.8720 0.6014 2.4775
H -0.6906 0.6063 1.5880
H -1.8144 -1.4459 -1.1775
O -0.1703 2.8641 0.0084
C -1.5131 -3.9941 0.8517
H -0.6951 -0.1863 -2.7326
H 0.8389 -1.4478 0.3741
N 0.4690 0.0337 -1.0270
H -1.3604 0.9649 -1.5499
S 0.8674 2.1343 0.6798
H -0.2692 1.9586 2.6768
H -1.7034 -4.8863 1.3939
C -1.0490 -1.7825 -0.4935
C 0.1016 -1.0945 -0.3364
H 2.2157 0.2879 0.0752
C -1.2890 -2.9799 0.2335
H 0.0440 1.4124 -2.5175

Structure: C#C/C=C/N(C)CS(C)(=O)=O